## Conformers (calculated, gas phase, atoms numbered as in the SMILES, hydrogens last, ±0.004 eV)

### COc1ccc([C@H](CO)COC(F)(F)F)cc1

conformer	shape	energy above the lowest (eV)
1	C1-O2-C3-C4 0°; C5-C6-C7-C8 -122°; C6-C7-C8-O9 161°; C7-C8-O9-H26 56°; C6-C7-C10-O11 -179°; hydrogen bond O9-H···O11 2.09 Å	0.000
2	C1-O2-C3-C4 1°; C5-C6-C7-C8 60°; C6-C7-C8-O9 61°; C7-C8-O9-H26 -60°; C6-C7-C10-O11 69°	0.003
3	C1-O2-C3-C4 -180°; C5-C6-C7-C8 -126°; C6-C7-C8-O9 161°; C7-C8-O9-H26 56°; C6-C7-C10-O11 -179°; hydrogen bond O9-H···O11 2.10 Å	0.004
4	C1-O2-C3-C4 -1°; C5-C6-C7-C8 -117°; C6-C7-C8-O9 -180°; C7-C8-O9-H26 85°; C6-C7-C10-O11 76°	0.008
5	C1-O2-C3-C4 0°; C5-C6-C7-C8 66°; C6-C7-C8-O9 175°; C7-C8-O9-H26 -177°; C6-C7-C10-O11 -62°	0.025

### COc1ccc([C@H](CO)CS(C)(=O)=O)cc1

conformer	shape	energy above the lowest (eV)
1	C1-O2-C3-C4 -179°; C5-C6-C7-C8 -133°; C6-C7-C8-O9 -78°; C7-C8-O9-H25 -87°; C6-C7-C10-S11 -178°; hydrogen bond O9-H···O14 2.04 Å	0.000
2	C1-O2-C3-C4 -179°; C5-C6-C7-C8 62°; C6-C7-C8-O9 176°; C7-C8-O9-H25 -177°; C6-C7-C10-S11 -67°	0.065
3	C1-O2-C3-C4 0°; C5-C6-C7-C8 60°; C6-C7-C8-O9 176°; C7-C8-O9-H25 -178°; C6-C7-C10-S11 -67°	0.076
4	C1-O2-C3-C4 0°; C5-C6-C7-C8 10°; C6-C7-C8-O9 -61°; C7-C8-O9-H25 -77°; C6-C7-C10-S11 76°; hydrogen bond O9-H···O14 1.86 Å	0.081
5	C1-O2-C3-C4 1°; C5-C6-C7-C8 -92°; C6-C7-C8-O9 -62°; C7-C8-O9-H25 66°; C6-C7-C10-S11 -151°	0.100

### COc1ccc([C@H](CO)CSC)cc1

conformer	shape	energy above the lowest (eV)
1	C1-O2-C3-C4 0°; C5-C6-C7-C8 -128°; C6-C7-C8-O9 -78°; C7-C8-O9-H23 -81°; C6-C7-C10-S11 174°	0.000
2	C1-O2-C3-C4 180°; C5-C6-C7-C8 -116°; C6-C7-C8-O9 60°; C7-C8-O9-H23 -56°; C6-C7-C10-S11 -171°	0.000
3	C1-O2-C3-C4 179°; C5-C6-C7-C8 68°; C6-C7-C8-O9 60°; C7-C8-O9-H23 -55°; C6-C7-C10-S11 -58°	0.004
4	C1-O2-C3-C4 -179°; C5-C6-C7-C8 -90°; C6-C7-C8-O9 -62°; C7-C8-O9-H23 63°; C6-C7-C10-S11 -53°	0.013
5	C1-O2-C3-C4 -1°; C5-C6-C7-C8 -115°; C6-C7-C8-O9 58°; C7-C8-O9-H23 -55°; C6-C7-C10-S11 -171°	0.018

### COc1ccc([C@H](CO)Cc2ccccc2)cc1

conformer	shape	energy above the lowest (eV)
1	C1-O2-C3-C4 0°; C5-C6-C7-C8 -125°; C6-C7-C8-O9 58°; C7-C8-O9-H27 -55°; C6-C7-C10-C11 -64°	0.000
2	C1-O2-C3-C4 0°; C5-C6-C7-C8 -90°; C6-C7-C8-O9 -64°; C7-C8-O9-H27 64°; C6-C7-C10-C11 -170°	0.024
3	C1-O2-C3-C4 -179°; C5-C6-C7-C8 -140°; C6-C7-C8-O9 59°; C7-C8-O9-H27 -55°; C6-C7-C10-C11 60°	0.042
4	C1-O2-C3-C4 0°; C5-C6-C7-C8 40°; C6-C7-C8-O9 174°; C7-C8-O9-H27 -179°; C6-C7-C10-C11 64°	0.052
5	C1-O2-C3-C4 -1°; C5-C6-C7-C8 -115°; C6-C7-C8-O9 -72°; C7-C8-O9-H27 177°; C6-C7-C10-C11 -173°	0.073

### COc1ccc([C@H](CO)Cc2ccco2)cc1

conformer	shape	energy above the lowest (eV)
1	C1-O2-C3-C4 0°; C5-C6-C7-C8 -126°; C6-C7-C8-O9 58°; C7-C8-O9-H26 -54°; C6-C7-C10-C11 -58°	0.000
2	C1-O2-C3-C4 0°; C5-C6-C7-C8 -111°; C6-C7-C8-O9 59°; C7-C8-O9-H26 -55°; C6-C7-C10-C11 -174°	0.015
3	C1-O2-C3-C4 179°; C5-C6-C7-C8 -94°; C6-C7-C8-O9 -63°; C7-C8-O9-H26 64°; C6-C7-C10-C11 -56°	0.019
4	C1-O2-C3-C4 180°; C5-C6-C7-C8 -132°; C6-C7-C8-O9 60°; C7-C8-O9-H26 -57°; C6-C7-C10-C11 55°	0.031
5	C1-O2-C3-C4 179°; C5-C6-C7-C8 60°; C6-C7-C8-O9 176°; C7-C8-O9-H26 -65°; C6-C7-C10-C11 -62°	0.044

### COc1ccc(C[C@H](CO)B(O)O)cc1

conformer	shape	energy above the lowest (eV)
1	C1-O2-C3-C4 -2°; C5-C6-C7-C8 -78°; C6-C7-C8-C9 -61°; C7-C8-C9-O10 178°; C8-C9-O10-H26 -175°; hydrogen bond O13-H···O10 1.88 Å	0.000
2	C1-O2-C3-C4 180°; C5-C6-C7-C8 78°; C6-C7-C8-C9 -177°; C7-C8-C9-O10 180°; C8-C9-O10-H26 172°	0.121
3	C1-O2-C3-C4 178°; C5-C6-C7-C8 72°; C6-C7-C8-C9 -167°; C7-C8-C9-O10 -72°; C8-C9-O10-H26 60°	0.278
4	C1-O2-C3-C4 180°; C5-C6-C7-C8 76°; C6-C7-C8-C9 -177°; C7-C8-C9-O10 60°; C8-C9-O10-H26 64°	0.282
5	C1-O2-C3-C4 0°; C5-C6-C7-C8 -92°; C6-C7-C8-C9 66°; C7-C8-C9-O10 167°; C8-C9-O10-H26 159°	0.318